Conformers, calculated (gas phase, atoms numbered as in the SMILES, hydrogens last, ±0.1 kcal/mol)

C[Si](C)(C)C(=O)CCC(=O)CO

conformer: shape | ΔE (kcal/mol)
- 1: C1-Si2-C5-O6 70°; Si2-C5-C7-C8 175°; C5-C7-C8-C9 -63°; C7-C8-C9-O10 -35°; C8-C9-C11-O12 175°; hydrogen bond O12-H···O10 2.03 Å | 0.00
- 2: C1-Si2-C5-O6 105°; Si2-C5-C7-C8 179°; C5-C7-C8-C9 64°; C7-C8-C9-O10 36°; C8-C9-C11-O12 -174°; hydrogen bond O12-H···O10 2.04 Å | 0.06
- 3: C1-Si2-C5-O6 -101°; Si2-C5-C7-C8 -177°; C5-C7-C8-C9 62°; C7-C8-C9-O10 52°; C8-C9-C11-O12 26°; hydrogen bond O12-H···O6 2.02 Å | 1.14
- 4: C1-Si2-C5-O6 -169°; Si2-C5-C7-C8 178°; C5-C7-C8-C9 -180°; C7-C8-C9-O10 0°; C8-C9-C11-O12 180°; hydrogen bond O12-H···O10 2.02 Å | 1.71

Fc1ccc(/C=C/S)cc1

- 1: C4-C5-C6-C7 -168°; C6-C7-S8-H15 1° | 0.00
- 2: C4-C5-C6-C7 -164°; C6-C7-S8-H15 -152° | 0.05

17
Fc1ccc(/C=C/S)cc1 conformer 1, 0.00 kcal/mol
F 1.2607 -3.5173 -1.3540
C 0.7929 -2.3539 -0.8733
C -0.5144 -2.2861 -0.4345
C -0.9830 -1.0750 0.0603
C -0.1660 0.0576 0.1158
C -0.7288 1.3073 0.6349
C -0.1588 2.5153 0.5462
S -0.8032 4.0221 1.1529
C 1.1560 -0.0603 -0.3302
C 1.6405 -1.2598 -0.8290
H -1.1439 -3.1618 -0.4829
H -2.0066 -1.0064 0.4034
H -1.6988 1.2211 1.1124
H 0.7954 2.6550 0.0553
H -1.9245 3.5140 1.6770
H 1.8239 0.7877 -0.2801
H 2.6587 -1.3594 -1.1743

17
Fc1ccc(/C=C/S)cc1 conformer 2, 0.05 kcal/mol
F -3.6326 -0.1011 -1.6420
C -2.4535 -0.0618 -1.0005
C -2.3892 0.5239 0.2490
C -1.1629 0.5550 0.9011
C -0.0123 0.0167 0.3176
C 1.2581 0.1125 1.0415
C 2.4722 -0.0650 0.5059
S 3.9219 -0.0547 1.4932
C -0.1279 -0.5850 -0.9409
C -1.3434 -0.6230 -1.6082
H -3.2798 0.9422 0.6937
H -1.0942 1.0127 1.8789
H 1.1883 0.3708 2.0927
H 2.6066 -0.2822 -0.5449
H 4.7565 0.3734 0.5413
H 0.7348 -1.0458 -1.4011
H -1.4426 -1.0886 -2.5773

Fc1ccc(/C=C\S)cc1

- 1: C4-C5-C6-C7 26°; C6-C7-S8-H15 170° | 0.00
- 2: C4-C5-C6-C7 136°; C6-C7-S8-H15 -9° | 0.34

17
Fc1ccc(/C=C\S)cc1 conformer 1, 0.00 kcal/mol
F -3.2660 -1.8001 -1.1592
C -2.0863 -1.2306 -0.8633
C -2.0754 -0.0154 -0.2059
C -0.8519 0.5684 0.1008
C 0.3526 -0.0553 -0.2434
C 1.6709 0.5057 0.0570
C 2.0279 1.3514 1.0356
S 0.9751 2.0359 2.2615
C 0.2915 -1.2755 -0.9285
C -0.9206 -1.8750 -1.2373
H -3.0084 0.4641 0.0499
H -0.8488 1.5344 0.5835
H 2.4763 0.1630 -0.5815
H 3.0617 1.6538 1.1101
H 1.9606 2.5592 2.9949
H 1.2126 -1.7648 -1.2161
H -0.9719 -2.8192 -1.7583

17
Fc1ccc(/C=C\S)cc1 conformer 2, 0.34 kcal/mol
F -2.1187 1.4892 -2.7132
C -1.4567 0.8727 -1.7209
C -1.3697 -0.5075 -1.7321
C -0.6835 -1.1355 -0.7010
C -0.0794 -0.3995 0.3232
C 0.6228 -1.1040 1.4073
C 1.8093 -0.7928 1.9484
S 2.9348 0.4765 1.5179
C -0.2059 0.9930 0.3048
C -0.8928 1.6381 -0.7170
H -1.8322 -1.0677 -2.5309
H -0.6081 -2.2147 -0.6932
H 0.1397 -1.9949 1.7909
H 2.1951 -1.4046 2.7527
H 2.3309 0.8629 0.3880
H 0.2166 1.5766 1.1107
H -1.0022 2.7122 -0.7355

NNc1nc(/N=C/c2cccc3ccccc23)sc1NN

- 1: H22-N1-N2-C3 -31°; N1-N2-C3-N4 -30°; N4-C5-N6-C7 7°; N6-C7-C8-C9 10°; S18-C19-N20-N21 -77° | 0.00
- 2: H22-N1-N2-C3 -84°; N1-N2-C3-N4 -40°; N4-C5-N6-C7 -11°; N6-C7-C8-C9 179°; S18-C19-N20-N21 38° | 0.74
- 3: H22-N1-N2-C3 87°; N1-N2-C3-N4 -143°; N4-C5-N6-C7 5°; N6-C7-C8-C9 -178°; S18-C19-N20-N21 -70° | 0.81
- 4: H22-N1-N2-C3 84°; N1-N2-C3-N4 -142°; N4-C5-N6-C7 -4°; N6-C7-C8-C9 6°; S18-C19-N20-N21 34° | 1.02
- 5: H22-N1-N2-C3 159°; N1-N2-C3-N4 145°; N4-C5-N6-C7 -3°; N6-C7-C8-C9 3°; S18-C19-N20-N21 51° | 1.91

NNc1nc(/N=C\c2cccc3ccccc23)sc1NN

- 1: H22-N1-N2-C3 160°; N1-N2-C3-N4 139°; N4-C5-N6-C7 35°; N6-C7-C8-C9 -129°; S18-C19-N20-N21 -31° | 0.00
- 2: H22-N1-N2-C3 82°; N1-N2-C3-N4 -26°; N4-C5-N6-C7 26°; N6-C7-C8-C9 -126°; S18-C19-N20-N21 121° | 0.30
- 3: H22-N1-N2-C3 87°; N1-N2-C3-N4 -144°; N4-C5-N6-C7 -116°; N6-C7-C8-C9 47°; S18-C19-N20-N21 -80° | 0.57
- 4: H22-N1-N2-C3 31°; N1-N2-C3-N4 -25°; N4-C5-N6-C7 14°; N6-C7-C8-C9 100°; S18-C19-N20-N21 39° | 0.71
- 5: H22-N1-N2-C3 155°; N1-N2-C3-N4 140°; N4-C5-N6-C7 51°; N6-C7-C8-C9 49°; S18-C19-N20-N21 84° | 0.78

CP(C)(=O)[C@@H]1CCC[C@@H](C(N)=O)C1

- 1: C1-P2-C5-C6 -161°; C8-C9-C10-N11 -110°; C9-C10-N11-H28 -180°; P2 on C5 axial; C10 on C9 equatorial | 0.00
- 2: C1-P2-C5-C6 -64°; C8-C9-C10-N11 -56°; C9-C10-N11-H28 -12°; P2 on C5 equatorial; C10 on C9 axial | 0.22
- 3: C1-P2-C5-C6 52°; C8-C9-C10-N11 158°; C9-C10-N11-H28 -179°; P2 on C5 equatorial; C10 on C9 axial | 0.42
- 4: C1-P2-C5-C6 -91°; C8-C9-C10-N11 -158°; C9-C10-N11-H28 -9°; P2 on C5 axial; C10 on C9 equatorial | 1.97